Distorted molecules, calculated positions (Å) and forces (eV/Å, ±0.009). Atoms in the order of the SMILES, hydrogens last

# COc1ccc([C@H]2CC[C@H]([S@](C)=O)C2)cc1

Energy above the relaxed shape: 5.45 eV

Positions:
C1 -4.81 -2.85 -2.08
O2 -3.59 -2.28 -2.73
C3 -2.61 -1.74 -1.95
C4 -2.71 -1.72 -0.47
C5 -1.79 -1.11 0.35
C6 -0.67 -0.55 -0.53
C7 0.43 0.04 0.32
C8 1.89 -0.39 0.08
C9 2.75 0.63 0.95
C10 2.01 1.91 0.61
S11 1.84 2.87 2.41
C12 3.52 2.94 2.66
O13 1.30 1.93 3.34
C14 0.59 1.52 0.18
C15 -0.34 -0.67 -1.89
C16 -1.55 -1.21 -2.63
H17 -4.42 -3.65 -1.41
H18 -5.28 -2.10 -1.39
H19 -5.30 -3.32 -2.91
H20 -3.68 -2.09 0.10
H21 -1.80 -1.18 1.28
H22 0.23 -0.07 1.39
H23 2.11 -0.28 -0.90
H24 2.06 -1.55 0.56
H25 2.84 0.37 2.05
H26 3.70 0.62 0.43
H27 2.61 2.72 0.08
H28 4.07 2.07 2.58
H29 3.50 3.64 3.68
H30 3.95 3.75 2.11
H31 -0.11 2.24 0.55
H32 0.68 1.79 -0.90
H33 0.30 -0.21 -2.41
H34 -1.55 -1.35 -3.64

Forces:
C1 3.04 0.03 0.95
O2 -1.61 -0.43 0.55
C3 -0.81 -0.07 2.17
C4 -2.58 -0.43 0.58
C5 1.98 0.66 -13.47
C6 1.77 -0.53 3.15
C7 0.87 0.69 1.06
C8 -0.71 -3.24 6.42
C9 -0.55 -1.39 -1.48
C10 0.44 2.01 3.33
S11 -0.25 1.55 -4.91
C12 0.00 4.72 3.42
O13 -1.43 -2.66 2.59
C14 1.66 2.27 -2.80
C15 -10.75 -4.11 3.35
C16 2.68 0.43 3.30
H17 -0.46 0.38 -0.43
H18 -0.16 -0.50 -1.28
H19 -0.70 0.53 0.15
H20 2.00 0.39 -1.70
H21 0.22 -0.02 7.92
H22 -0.16 -0.61 0.04
H23 1.03 -0.10 -3.17
H24 -0.32 3.00 -1.89
H25 -0.37 0.26 -1.47
H26 0.74 0.12 0.54
H27 -1.07 -1.28 0.18
H28 1.09 -1.73 0.53
H29 0.65 -2.68 -1.61
H30 0.22 0.26 -1.37
H31 -0.88 -0.08 0.58
H32 -0.69 -0.45 0.26
H33 5.08 3.07 -3.04
H34 0.08 -0.07 -2.42

# C[S@](=O)CC#CF

Energy above the relaxed shape: 1.18 eV

Positions:
C1 -1.33 0.48 -0.84
S2 -0.79 -1.15 -0.30
O3 -2.14 -1.85 0.62
C4 0.39 -0.55 0.96
C5 1.54 0.11 0.36
C6 2.45 0.64 -0.20
F7 3.44 1.22 -0.77
H8 -0.48 1.03 -1.23
H9 -2.07 0.32 -1.61
H10 -1.77 0.99 0.02
H11 0.69 -1.45 1.50
H12 -0.16 0.09 1.64

Forces:
C1 -0.34 -0.13 0.08
S2 -3.78 -2.05 2.60
O3 4.34 2.52 -2.80
C4 -0.22 -0.28 0.18
C5 -0.02 0.01 -0.13
C6 0.03 0.02 -0.01
F7 -0.06 -0.04 0.05
H8 0.06 -0.09 0.03
H9 0.00 0.02 0.02
H10 0.00 -0.01 -0.03
H11 -0.01 0.03 0.01
H12 0.00 -0.01 0.00